Conformers (computed, isolated molecules, atoms numbered as in the SMILES, hydrogens last, ±0.1 kcal/mol)

CC(=O)OC[C@@](N)(C#N)c1ccco1:

conformer: shape | ΔE (kcal/mol)
- 1: C1-C2-O4-C5 177°; C2-O4-C5-C6 -176°; O4-C5-C6-N7 -62°; C5-C6-N7-H20 56°; C5-C6-C10-C11 105° | 0.00
- 2: C1-C2-O4-C5 177°; C2-O4-C5-C6 -94°; O4-C5-C6-N7 57°; C5-C6-N7-H20 170°; C5-C6-C10-C11 111° | 0.19
- 3: C1-C2-O4-C5 -175°; C2-O4-C5-C6 94°; O4-C5-C6-N7 -55°; C5-C6-N7-H20 -173°; C5-C6-C10-C11 -117° | 0.36
- 4: C1-C2-O4-C5 180°; C2-O4-C5-C6 -178°; O4-C5-C6-N7 -60°; C5-C6-N7-H20 -176°; C5-C6-C10-C11 -6° | 0.68
- 5: C1-C2-O4-C5 -179°; C2-O4-C5-C6 177°; O4-C5-C6-N7 -178°; C5-C6-N7-H20 68°; C5-C6-C10-C11 -129° | 0.98

CCOC#C[C@@H]1CO1:

conformer: shape; ΔE (kcal/mol)
- 1: C1-C2-O3-C4 -69°; 0.00
- 2: C1-C2-O3-C4 179°; 0.07
- 3: C1-C2-O3-C4 -68°; 0.47

C=C[C@@H](OC=N)OC(F)(F)F:

conformer: shape | ΔE (kcal/mol)
- 1: C1-C2-C3-O4 11°; C2-C3-O4-C5 -125°; C3-O4-C5-N6 6°; C2-C3-O7-C8 154°; C3-O7-C8-F9 -179° | 0.00
- 2: C1-C2-C3-O4 125°; C2-C3-O4-C5 -158°; C3-O4-C5-N6 4°; C2-C3-O7-C8 93°; C3-O7-C8-F9 59° | 0.45
- 3: C1-C2-C3-O4 -120°; C2-C3-O4-C5 -151°; C3-O4-C5-N6 6°; C2-C3-O7-C8 105°; C3-O7-C8-F9 -172° | 0.94
- 4: C1-C2-C3-O4 129°; C2-C3-O4-C5 -155°; C3-O4-C5-N6 2°; C2-C3-O7-C8 -79°; C3-O7-C8-F9 163° | 1.52
- 5: C1-C2-C3-O4 -137°; C2-C3-O4-C5 -153°; C3-O4-C5-N6 3°; C2-C3-O7-C8 -85°; C3-O7-C8-F9 162° | 2.26

CO[C@@](O)(CCCO)CC(C)=O:

- 1: C1-O2-C3-O4 60°; O2-C3-O4-H16 60°; O2-C3-C5-C6 -88°; C3-C5-C6-C7 64°; C5-C6-C7-O8 -65°; hydrogen bond O4-H···O8 2.00 Å; hydrogen bond O8-H···O2 1.91 Å | 0.00
- 2: C1-O2-C3-O4 -59°; O2-C3-O4-H16 -74°; O2-C3-C5-C6 173°; C3-C5-C6-C7 175°; C5-C6-C7-O8 63°; hydrogen bond O4-H···O12 1.95 Å | 0.22
- 3: C1-O2-C3-O4 60°; O2-C3-O4-H16 -93°; O2-C3-C5-C6 -47°; C3-C5-C6-C7 -55°; C5-C6-C7-O8 -51°; hydrogen bond O4-H···O12 1.80 Å; hydrogen bond O8-H···O4 2.05 Å | 1.09
- 4: C1-O2-C3-O4 -54°; O2-C3-O4-H16 -76°; O2-C3-C5-C6 62°; C3-C5-C6-C7 -72°; C5-C6-C7-O8 -62°; hydrogen bond O4-H···O12 1.93 Å | 1.46
- 5: C1-O2-C3-O4 58°; O2-C3-O4-H16 -93°; O2-C3-C5-C6 171°; C3-C5-C6-C7 54°; C5-C6-C7-O8 50°; hydrogen bond O4-H···O12 1.81 Å; hydrogen bond O8-H···O4 2.04 Å | 1.72

C=CC/C(CC#CC)=N\C:

- 1: C1-C2-C3-C4 9°; C2-C3-C4-C5 88°; C3-C4-C5-C6 60° | 0.00
- 2: C1-C2-C3-C4 113°; C2-C3-C4-C5 -82°; C3-C4-C5-C6 -62° | 0.40
- 3: C1-C2-C3-C4 -121°; C2-C3-C4-C5 -101°; C3-C4-C5-C6 51° | 0.47
- 4: C1-C2-C3-C4 2°; C2-C3-C4-C5 101°; C3-C4-C5-C6 -48° | 0.64
- 5: C1-C2-C3-C4 121°; C2-C3-C4-C5 90°; C3-C4-C5-C6 62° | 0.77

C[S@@](=O)CSCC(F)F:

- 1: C1-S2-C4-S5 -62°; S2-C4-S5-C6 -75°; C4-S5-C6-C7 113°; S5-C6-C7-F8 177° | 0.00
- 2: C1-S2-C4-S5 -61°; S2-C4-S5-C6 -76°; C4-S5-C6-C7 -85°; S5-C6-C7-F8 -59° | 0.78
- 3: C1-S2-C4-S5 -176°; S2-C4-S5-C6 79°; C4-S5-C6-C7 84°; S5-C6-C7-F8 -68° | 0.80
- 4: C1-S2-C4-S5 -62°; S2-C4-S5-C6 -73°; C4-S5-C6-C7 -147°; S5-C6-C7-F8 -180° | 2.19
- 5: C1-S2-C4-S5 69°; S2-C4-S5-C6 100°; C4-S5-C6-C7 -68°; S5-C6-C7-F8 75° | 2.34